Tautomeric equilibria, calculated (gas phase, 298.15 K, machine-learned potential, ±4 kJ/mol)

tautomer A: tautomer B | ΔH (A to B) (kJ/mol) | ΔG (A to B) (kJ/mol) | B at equilibrium (%)
NCc1nc(O)cc2c(CNc3nncn3C(F)(F)F)scc12: NCC1=NC(=O)Cc2c1csc2CNc1nncn1C(F)(F)F | 18 | 18 | <1
NCc1nc(O)cc2c(CNc3nncn3C(F)(F)F)scc12: NCC1=NC(=O)Cc2c1csc2CN=c1[nH]ncn1C(F)(F)F | 42 | 41 | <1
NCc1nc(O)cc2c(CNc3nncn3C(F)(F)F)scc12: NCc1nc(O)cc2c(CN=c3[nH]ncn3C(F)(F)F)scc12 | 21 | 21 | <1
NCc1nc(S(=O)(=O)Nc2ncc3ccc(O)cc3n2)c[nH]1: NCc1nc(S(=O)(=O)N=C2N=CC3=CC=C(O)CC3=N2)c[nH]1 | 185 | 182 | <1
NCc1nc(S(=O)(=O)Nc2ncc3ccc(O)cc3n2)c[nH]1: NCc1ncc(S(=O)(=O)Nc2ncc3ccc(=O)cc-3[nH]2)[nH]1 | 52 | 53 | <1
NCc1nc(S(=O)(=O)Nc2ncc3ccc(O)cc3n2)c[nH]1: NCc1nc(S(=O)(=O)Nc2nc3cc(=O)ccc-3c[nH]2)c[nH]1 | 45 | 46 | <1
NCc1nc(S(=O)(=O)Nc2ncc3ccc(O)cc3n2)c[nH]1: NCc1nc(S(=O)(=O)N=c2ncc3ccc(O)cc3[nH]2)c[nH]1 | 18 | 19 | <1
NCc1nccc2n[nH]cc12: NCc1[nH]ccc2nncc1-2 | 40 | 40 | <1
NCc1nccc2n[nH]cc12: NCc1nccc2[nH]ncc12 | -17 | -19 | >99